**Conformers (calculated, gas phase, atoms numbered as in the SMILES, hydrogens last, ±0.4 kJ/mol)**

CC(C)(C)NS(=O)(=O)c1ncccc1NC(=O)[C@]12CC[C@H]1NCO2

conformer,shape,ΔE (kJ/mol)
1,C1-C2-N5-S6 43°; C2-N5-S6-O7 39°; N5-S6-C9-N10 -40°; C13-C14-N15-C16 -17°; C14-N15-C16-O17 4°; hydrogen bond N15-H···O7 1.92 Å,0.00
2,C1-C2-N5-S6 145°; C2-N5-S6-O7 -174°; N5-S6-C9-N10 -66°; C13-C14-N15-C16 -17°; C14-N15-C16-O17 6°; hydrogen bond N15-H···O7 1.85 Å,14.22
3,C1-C2-N5-S6 86°; C2-N5-S6-O7 57°; N5-S6-C9-N10 105°; C13-C14-N15-C16 -40°; C14-N15-C16-O17 15°; hydrogen bond N5-H···N22 2.12 Å; hydrogen bond N15-H···O8 1.95 Å,14.29
4,C1-C2-N5-S6 -32°; C2-N5-S6-O7 47°; N5-S6-C9-N10 75°; C13-C14-N15-C16 -12°; C14-N15-C16-O17 1°; hydrogen bond N15-H···O8 1.86 Å; hydrogen bond N15-H···O24 2.09 Å,26.11
5,C1-C2-N5-S6 -86°; C2-N5-S6-O7 172°; N5-S6-C9-N10 -112°; C13-C14-N15-C16 42°; C14-N15-C16-O17 -18°; hydrogen bond N5-H···O24 2.16 Å; hydrogen bond N15-H···O7 1.96 Å,28.64

CC(C)(C)NS(=O)(=O)c1ncccc1NC(=O)[C@]12CC[C@@H]1NCO2

conformer,shape,ΔE (kJ/mol)
1,C1-C2-N5-S6 -159°; C2-N5-S6-O7 -173°; N5-S6-C9-N10 107°; C13-C14-N15-C16 -47°; C14-N15-C16-O17 20°; hydrogen bond N5-H···O24 2.16 Å; hydrogen bond N15-H···O7 1.90 Å; hydrogen bond N22-H···O17 2.16 Å,0.00
2,C1-C2-N5-S6 153°; C2-N5-S6-O7 171°; N5-S6-C9-N10 -114°; C13-C14-N15-C16 43°; C14-N15-C16-O17 -20°; hydrogen bond N5-H···O24 2.22 Å; hydrogen bond N15-H···O7 1.97 Å,0.62
3,C1-C2-N5-S6 162°; C2-N5-S6-O7 40°; N5-S6-C9-N10 -45°; C13-C14-N15-C16 0°; C14-N15-C16-O17 2°; hydrogen bond N15-H···O7 1.87 Å; hydrogen bond N22-H···O17 2.15 Å,5.27
4,C1-C2-N5-S6 163°; C2-N5-S6-O7 165°; N5-S6-C9-N10 -21°; C13-C14-N15-C16 6°; C14-N15-C16-O17 0°; hydrogen bond N15-H···N22 1.86 Å,14.93

CC(C)(C)Nc1cc([Si](C)(C)C/C=N/O)co1

conformer,shape,ΔE (kJ/mol)
1,C1-C2-N5-C6 -72°; C2-N5-C6-C7 76°; C7-C8-Si9-C10 171°; C8-Si9-C12-C13 42°; Si9-C12-C13-N14 96°,0.00
2,C1-C2-N5-C6 -53°; C2-N5-C6-C7 -84°; C7-C8-Si9-C10 -174°; C8-Si9-C12-C13 -173°; Si9-C12-C13-N14 -101°,3.26
3,C1-C2-N5-C6 -170°; C2-N5-C6-C7 -82°; C7-C8-Si9-C10 -179°; C8-Si9-C12-C13 -175°; Si9-C12-C13-N14 -102°,3.29
4,C1-C2-N5-C6 -170°; C2-N5-C6-C7 -26°; C7-C8-Si9-C10 -69°; C8-Si9-C12-C13 69°; Si9-C12-C13-N14 -110°,5.25
5,C1-C2-N5-C6 -72°; C2-N5-C6-C7 22°; C7-C8-Si9-C10 -108°; C8-Si9-C12-C13 -62°; Si9-C12-C13-N14 -109°,8.72

CC(C)(C)Nc1ccncn1

conformer,shape,ΔE (kJ/mol)
1,C1-C2-N5-C6 -63°; C2-N5-C6-C7 -177°,0.00
2,C1-C2-N5-C6 -57°; C2-N5-C6-C7 -9°,4.14

CC(C)(C)Nc1cn[nH]n1

conformer,shape,ΔE (kJ/mol)
1,C1-C2-N5-C6 175°; C2-N5-C6-C7 71°,0.00
2,C1-C2-N5-C6 -72°; C2-N5-C6-C7 -160°,0.26

CC(C)(C)Nc1cnns1

conformer,shape,ΔE (kJ/mol)
1,C1-C2-N5-C6 171°; C2-N5-C6-C7 -151°,0.00
2,C1-C2-N5-C6 -173°; C2-N5-C6-C7 -14°,2.56